Deprotonation enthalpies of NC(O)(C[N+](=O)[O-])c1ccncc1 (computed, isolated molecules, 298.15 K, from a machine-learned potential, ±0.02 eV)

{"ion_formed": "NC(O)([CH-][N+](=O)[O-])c1ccncc1", "atom": "C", "deprotonation_enthalpy_ev": 14.652}
{"ion_formed": "NC([O-])(C[N+](=O)[O-])c1ccncc1", "atom": "O", "deprotonation_enthalpy_ev": 14.998}
{"ion_formed": "[NH-]C(O)(C[N+](=O)[O-])c1ccncc1", "atom": "N", "deprotonation_enthalpy_ev": 15.624}